## Conformers (calculated, gas phase, atoms numbered as in the SMILES, hydrogens last, machine-learned potential, ±0.1 kcal/mol)

### c1cc2c(c(NCNc3nn[nH]n3)c1)CC2

conformer	shape	energy above the lowest (kcal/mol)
1	C4-C5-N6-C7 -31°; C5-N6-C7-N8 -59°; N6-C7-N8-C9 -58°; C7-N8-C9-N10 -18°	0.00
2	C4-C5-N6-C7 -25°; C5-N6-C7-N8 -64°; N6-C7-N8-C9 178°; C7-N8-C9-N10 24°	2.66
3	C4-C5-N6-C7 -26°; C5-N6-C7-N8 -64°; N6-C7-N8-C9 -179°; C7-N8-C9-N10 25°	2.66
4	C4-C5-N6-C7 160°; C5-N6-C7-N8 -64°; N6-C7-N8-C9 -179°; C7-N8-C9-N10 -161°	3.24
5	C4-C5-N6-C7 24°; C5-N6-C7-N8 -92°; N6-C7-N8-C9 146°; C7-N8-C9-N10 -159°	3.64

### CC(C)C[Si](C)(C)[C@H](S)c1c(B(O)O)cnn1C(=O)O

conformer	shape	energy above the lowest (kcal/mol)
1	C1-C2-C4-Si5 -84°; C2-C4-Si5-C6 49°; C4-Si5-C8-S9 173°; Si5-C8-S9-H37 -61°; Si5-C8-C10-C11 -99°; hydrogen bond O20-H···N16 1.88 Å	0.00
2	C1-C2-C4-Si5 175°; C2-C4-Si5-C6 88°; C4-Si5-C8-S9 -71°; Si5-C8-S9-H37 122°; Si5-C8-C10-C11 -99°; hydrogen bond O20-H···N16 1.89 Å	2.98
3	C1-C2-C4-Si5 174°; C2-C4-Si5-C6 -162°; C4-Si5-C8-S9 -116°; Si5-C8-S9-H37 147°; Si5-C8-C10-C11 -107°	3.32
4	C1-C2-C4-Si5 51°; C2-C4-Si5-C6 -80°; C4-Si5-C8-S9 136°; Si5-C8-S9-H37 149°; Si5-C8-C10-C11 -107°	5.40
5	C1-C2-C4-Si5 -63°; C2-C4-Si5-C6 -40°; C4-Si5-C8-S9 148°; Si5-C8-S9-H37 163°; Si5-C8-C10-C11 96°	7.20

### N[C@H](Cc1ccncc1)c1ccc([N+](=O)[O-])cc1

conformer	shape	energy above the lowest (kcal/mol)
1	H19-N1-C2-C3 -175°; N1-C2-C3-C4 63°; C2-C3-C4-C5 76°; N1-C2-C10-C11 31°; C12-C13-N14-O15 -1°	0.00
2	H19-N1-C2-C3 -59°; N1-C2-C3-C4 178°; C2-C3-C4-C5 -80°; N1-C2-C10-C11 -144°; C12-C13-N14-O15 -179°	0.04
3	H19-N1-C2-C3 180°; N1-C2-C3-C4 -63°; C2-C3-C4-C5 -87°; N1-C2-C10-C11 26°; C12-C13-N14-O15 1°	0.76
4	H19-N1-C2-C3 -180°; N1-C2-C3-C4 -68°; C2-C3-C4-C5 -96°; N1-C2-C10-C11 31°; C12-C13-N14-O15 1°	1.01

### N#CCC[C@](N)(O)c1ccco1

conformer	shape	energy above the lowest (kcal/mol)
1	C2-C3-C4-C5 180°; C3-C4-C5-N6 -60°; C4-C5-N6-H17 -58°; C4-C5-O7-H19 -75°; C4-C5-C8-C9 -107°	0.00
2	C2-C3-C4-C5 80°; C3-C4-C5-N6 179°; C4-C5-N6-H17 85°; C4-C5-O7-H19 161°; C4-C5-C8-C9 112°	0.76
3	C2-C3-C4-C5 66°; C3-C4-C5-N6 -69°; C4-C5-N6-H17 66°; C4-C5-O7-H19 173°; C4-C5-C8-C9 -139°	0.97
4	C2-C3-C4-C5 -71°; C3-C4-C5-N6 67°; C4-C5-N6-H17 84°; C4-C5-O7-H19 163°; C4-C5-C8-C9 105°	1.06
5	C2-C3-C4-C5 180°; C3-C4-C5-N6 178°; C4-C5-N6-H17 173°; C4-C5-O7-H19 177°; C4-C5-C8-C9 111°	1.18

### CS(=O)(=O)c1cn[nH]c1Nc1ccccc1

conformer	shape	energy above the lowest (kcal/mol)
1	C1-S2-C5-C6 -90°; N8-C9-N10-C11 -5°; C9-N10-C11-C12 -135°; hydrogen bond N10-H···O4 2.06 Å	0.00
2	C1-S2-C5-C6 -88°; N8-C9-N10-C11 -10°; C9-N10-C11-C12 -131°; hydrogen bond N10-H···O3 2.05 Å	0.03
3	C1-S2-C5-C6 -76°; N8-C9-N10-C11 -18°; C9-N10-C11-C12 152°; hydrogen bond N10-H···O4 2.03 Å	1.07

### C#CC1=C[C@H]1Oc1ccccc1

conformer	shape	energy above the lowest (kcal/mol)
1	C4-C5-O6-C7 151°; C5-O6-C7-C8 169°	0.00
2	C4-C5-O6-C7 -92°; C5-O6-C7-C8 7°	0.70
3	C4-C5-O6-C7 153°; C5-O6-C7-C8 72°	2.89
4	C4-C5-O6-C7 -98°; C5-O6-C7-C8 -98°	3.46